Bond dissociation enthalpy by substituent (calculated, isolated molecules, 298.15 K, from a machine-learned potential, ±0.5 kcal/mol):

| substituent | molecule | product | bond dissociation enthalpy (kcal/mol) |
| --- | --- | --- | --- |
| H | CO[SiH2]c1ccc(C#N)cc1 | CO[SiH]c1ccc(C#N)cc1 + [H] | 92.2 |
| aminomethyl | N#Cc1ccc([SiH2]OCCN)cc1 | N#Cc1ccc([SiH]OCCN)cc1 + [H] | 93.1 |
| difluoromethyl | N#Cc1ccc([SiH2]OCC(F)F)cc1 | N#Cc1ccc([SiH]OCC(F)F)cc1 + [H] | 93.1 |
| oxiranyl | N#Cc1ccc([SiH2]OCC2CO2)cc1 | N#Cc1ccc([SiH]OCC2CO2)cc1 + [H] | 93.5 |
| chloro | N#Cc1ccc([SiH2]OCCl)cc1 | N#Cc1ccc([SiH]OCCl)cc1 + [H] | 93.7 |
| 4-methylphenyl | Cc1ccc(CO[SiH2]c2ccc(C#N)cc2)cc1 | Cc1ccc(CO[SiH]c2ccc(C#N)cc2)cc1 + [H] | 94.1 |

| substituent | molecule | product | bond dissociation enthalpy (kcal/mol) |
| --- | --- | --- | --- |
| vinyl | C=CCNC(=O)CC(=O)N=[N+]=[N-] | C=C[CH]NC(=O)CC(=O)N=[N+]=[N-] + [H] | 79.0 |
| formyl | [N-]=[N+]=NC(=O)CC(=O)NCC=O | [N-]=[N+]=NC(=O)CC(=O)N[CH]C=O + [H] | 80.7 |
| phenyl | [N-]=[N+]=NC(=O)CC(=O)NCc1ccccc1 | [N-]=[N+]=NC(=O)CC(=O)N[CH]c1ccccc1 + [H] | 82.0 |
| H | CNC(=O)CC(=O)N=[N+]=[N-] | [CH2]NC(=O)CC(=O)N=[N+]=[N-] + [H] | 93.6 |
| aminomethyl | [N-]=[N+]=NC(=O)CC(=O)NCCN | [N-]=[N+]=NC(=O)CC(=O)N[CH]CN + [H] | 93.7 |
| isopropyl | CC(C)CNC(=O)CC(=O)N=[N+]=[N-] | CC(C)[CH]NC(=O)CC(=O)N=[N+]=[N-] + [H] | 93.9 |
| bromo | [N-]=[N+]=NC(=O)CC(=O)NCBr | [N-]=[N+]=NC(=O)CC(=O)N[CH]Br + [H] | 96.0 |

| substituent | molecule | product | bond dissociation enthalpy (kcal/mol) |
| --- | --- | --- | --- |
| dimethylamino | CN(C)c1ccc(P(C)C)cc1 | CN(C)c1[c]cc(P(C)C)cc1 + [H] | 110.6 |
| acetyl | CC(=O)c1ccc(P(C)C)cc1 | CC(=O)c1[c]cc(P(C)C)cc1 + [H] | 111.4 |
| 2-thienyl | CP(C)c1ccc(-c2cccs2)cc1 | CP(C)c1c[c]c(-c2cccs2)cc1 + [H] | 112.1 |
| H | dimethylphosphinobenzene, CP(C)c1ccccc1 | CP(C)c1c[c]ccc1 + [H] | 112.2 |
| methoxycarbonyl | COC(=O)c1ccc(P(C)C)cc1 | COC(=O)c1[c]cc(P(C)C)cc1 + [H] | 113.3 |
| cyano | CP(C)c1ccc(C#N)cc1 | CP(C)c1c[c]c(C#N)cc1 + [H] | 113.8 |